Bonds broken and formed (calculated, gas phase, 298.15 K, bond dissociation enthalpies in kcal/mol, ±0.5 kcal/mol)

NCNCCl + N → NN + CNCCl; broken N-C in NCNCCl 82.9, N-H in N 107.2; formed N-N in NN 65.4, C-H in CNCCl 94.8; ΔH 190.1 - 160.2 = 29.9 kcal/mol

NC(CS)CC(=O)O + Cl → O=C(O)CC(Cl)CS + N; broken C-N in NC(CS)CC(=O)O 87.6, Cl-H in Cl 103.0; formed C-Cl in O=C(O)CC(Cl)CS 84.2, N-H in N 107.2; ΔH 190.6 - 191.4 = -0.8 kcal/mol

FC(F)c1ncon1 + [H][H] → c1ncon1 + FCF; broken C-C in FC(F)c1ncon1 109.2, H-H in [H][H] 104.1; formed C-H in c1ncon1 119.3, C-H in FCF 101.6; ΔH 213.3 - 220.9 = -7.6 kcal/mol